**Heats of reaction (computed, gas phase, 298.15 K, from a machine-learned potential, ±0.5 kcal/mol)**

reaction: heat of reaction (kcal/mol)
OC(S)C(F)(F)F + C (methane) = CC(F)(F)F + OCS: -1.7
OC(S)C(F)(F)F + C (methane) = CC(O)S + FC(F)F (fluoroform): 2.4
OC(S)C(F)F + C (methane) = CC(O)S + FCF: 4.6
OC(S)C(F)F = O=C(S)C(F)F + [H][H] (hydrogen): 15.6
OC(S)C1CC1 + [H][H] (hydrogen) = CCCC(O)S: -36.2
OC(S)C1CC1 = SC=C1CC1 + O (water): 20.5
OC(S)C1CCC1 = O=C(S)C1CCC1 + [H][H] (hydrogen): 9.7
OC(S)C1CCC1 + [H][H] (hydrogen) = CCC(C)C(O)S: -33.9
OC(S)C1CO1 + C (methane) = CC1CO1 (methyloxirane) + OCS: 5.7
OC(S)C1CO1 = O=C(S)C1CO1 + [H][H] (hydrogen): 10.7
OC(S)CCl = C=C(O)S + Cl (hydrogen chloride): 11.3
OC(S)CCl + ClCl (chlorine) = OC(S)C(Cl)Cl + Cl (hydrogen chloride): -25.5